Calculated tautomeric equilibria (gas phase, 298.15 K, from a machine-learned potential, ±1.8 kJ/mol)

tautomer A: tautomer B | ΔH (A to B) (kJ/mol) | ΔG (A to B) (kJ/mol)
NC(=CO)C(O)NCCc1ccccc1: NC(CO)C(=O)NCCc1ccccc1 | -118.2 | -112.8
NC(CO)C(O)=NCCc1ccccc1: NC(CO)C(=O)NCCc1ccccc1 | -57.3 | -56.0
NC(CO)=C(O)NCCc1ccccc1: NC(CO)C(=O)NCCc1ccccc1 | -118.1 | -113.6
NC(C=O)C(O)NCCc1ccccc1: NC(CO)C(=O)NCCc1ccccc1 | -88.8 | -81.9
O=C(Br)CC(O)=C1CC1: O=C(Br)CC(=O)C1CC1 | -88.4 | -87.7
OC(Br)=CC(O)=C1CC1: O=C(Br)CC(=O)C1CC1 | -142.9 | -143.2
O=C(C=C(O)Br)C1CC1: O=C(Br)CC(=O)C1CC1 | -16.0 | -21.1
O=C(Br)C=C(O)C1CC1: O=C(Br)CC(=O)C1CC1 | 2.7 | -0.9
N#CC(N)C=[N+]([O-])O: N#CC(N)C[N+](=O)[O-] | -53.5 | -54.7
NC(=C[SiH3])c1ccncc1: N=C(C[SiH3])c1ccncc1 | -0.8 | -0.1
COC(O)=CCc1cccs1: COC(=O)CCc1cccs1 | -109.9 | -108.8
CC(O)=CCOCOCc1ccco1: CC(=O)CCOCOCc1ccco1 | -33.0 | -36.1
C=C(O)CCOCOCc1ccco1: CC(=O)CCOCOCc1ccco1 | -43.3 | -45.7
N#CCNC(=N)S: N#CCNC(N)=S | -43.8 | -43.4
N#CCN=C(N)S: N#CCNC(N)=S | -36.7 | -38.1
COC(O)=C(C)C#N: COC(=O)C(C)C#N | -71.8 | -69.8